## Calculated tautomers (gas phase, 298.15 K, machine-learned potential, ±0.3 kcal/mol)

tautomer A	tautomer B	ΔH (A to B) (kcal/mol)	ΔG (A to B) (kcal/mol)
C=C(C)CCN=O	C=C(C)CC=NO	-16.0	-15.9
C=CC(C)N=O	C=CC(C)=NO	-20.6	-20.3
C=CCC(N=O)C1CO1	C=CCC(=NO)C1CO1	-17.4	-16.9
C=CCC(C#N)N=O	C=CCC(C#N)=NO	-17.4	-17.0